Dissociation curves, calculated (gas phase, molecules kept rigid in the shapes that they have in contact, zero with the same shapes far apart, ±0.1 kcal/mol)

O=C(Cl)CS and F (hydrogen fluoride), O···H

distance (Å)  energy (kcal/mol)
1.40          -1.4
1.60          -6.2
1.80          -7.2
2.00          -6.7
2.20          -5.7
2.50          -4.2
2.80          -2.9
3.30          -1.5
3.80          -0.7
4.80          -0.2
5.80          0.0
7.80          0.0

CC(=O)O (acetic acid) and O=c1cccc[nH]1 (2-pyridone), H···O

distance (Å)  energy (kcal/mol)
1.21          -4.6
1.41          -19.1
1.61          -22.1
1.81          -20.6
2.01          -17.7
2.31          -13.2
2.61          -9.6
3.11          -5.7
3.61          -3.5
4.61          -1.6
5.61          -0.8
7.61          -0.3

O=C(Br)CBr and CBr (bromomethane), Br···Br

distance (Å)  energy (kcal/mol)
3.73          -3.3
3.93          -4.6
4.13          -4.9
4.33          -4.7
4.53          -4.3
4.83          -3.5
5.13          -2.7
5.63          -1.8
6.13          -1.2
7.13          -0.6
8.13          -0.3
10.13         -0.1

O/N=C/CF and c1ccccc1 (benzene), H···C

distance (Å)  energy (kcal/mol)
2.07          -2.6
2.27          -4.2
2.47          -4.5
2.67          -4.3
2.87          -3.9
3.17          -3.1
3.47          -2.4
3.97          -1.6
4.47          -1.1
5.47          -0.5
6.47          -0.2
8.47          -0.1

NC(=O)CC=O and c1cnc[nH]1, O···H

distance (Å)  energy (kcal/mol)
1.49          -4.1
1.69          -8.7
1.89          -9.8
2.09          -9.2
2.29          -8.1
2.59          -6.3
2.89          -4.8
3.39          -3.0
3.89          -2.0
4.89          -0.9
5.89          -0.5
7.89          -0.2

c1cnc[nH]1 and Oc1ccccc1 (phenol), N···H

distance (Å)  energy (kcal/mol)
1.44          -4.5
1.64          -10.0
1.84          -11.2
2.04          -10.6
2.24          -9.3
2.54          -7.3
2.84          -5.5
3.34          -3.5
3.84          -2.3
4.84          -1.1
5.84          -0.6
7.84          -0.3